Bond strengths of N#Cc1ccc(C[N+](=O)[O-])cc1, calculated (gas phase, 298.15 K, ±0.5 kcal/mol)

bond: radicals formed | bond dissociation enthalpy (kcal/mol)
C-C: [C]#N + O=[N+]([O-])Cc1cc[c]cc1 | 132.7
C-H: N#Cc1[c]cc(C[N+](=O)[O-])cc1 + [H] | 114.9
C-H: N#Cc1c[c]c(C[N+](=O)[O-])cc1 + [H] | 114.1
C-C: N#Cc1cc[c]cc1 + [CH2][N+](=O)[O-] | 101.6
C-H: N#Cc1ccc([CH][N+](=O)[O-])cc1 + [H] | 88.2
C-N: [CH2]c1ccc(C#N)cc1 + O=[N+][O-] | 46.1